# Isomers (calculated, isolated molecules, 298.15 K)

## C10H19NO2 (±0.02 eV)

isomer: relative enthalpy (eV)
- CC(C)(C)N1CCC(C(=O)O)CC1: 0.000
- CC(C)(C)N1CC[C@H](CO)CC1=O: 0.226
- CC(=O)O[C@@H]1CC[C@@H](N(C)C)CC1: 0.385
- CC(=O)[C@H](O)C[C@H]1CCCCNC1: 0.866
- C[C@H](CCN)OC(=O)CC1CCC1: 0.899
- OCC[C@H]1OCCC[C@H]2NCC[C@@H]21: 1.186
- CON1CC[C@H](C(C)(C)C)CC1=O: 1.823
- C1CO[C@H]2CCCNCC[C@@H]2OC1: 1.865
- CN(C)[C@]12CCOC[C@H]1C[C@@H]2CO: 2.255
- COCC/N=C(\CC1CCC1)OC: 2.514
- CC(C)(C)[C@H]1CCC[C@@H]([N+](=O)[O-])C1: 2.545
- CC(C)(C)[C@@H]1CC[C@@H]([N+](=O)[O-])CC1: 2.553

## C6H13ClN2 (±0.008 eV)

- C/N=C(\CCl)CN(C)C: 0.000
- C/N=C(/CCl)CN(C)C: 0.002